Calculated bond lengths and angles (isolated molecules, atoms numbered as in the SMILES, hydrogens last)

O[C@]12CCCC[C@H]1[C@@H](C(F)F)C[C@H]2Cl

| bond | length (Å) |
| --- | --- |
| O1-C2 | 1.434 |
| C2-C3 | 1.525 |
| C3-C4 | 1.528 |
| C4-C5 | 1.522 |
| C5-C6 | 1.523 |
| C6-C7 | 1.529 |
| C7-C8 | 1.535 |
| C8-C9 | 1.500 |
| C9-F10 | 1.362 |
| C9-F11 | 1.362 |
| C8-C12 | 1.534 |
| C12-C13 | 1.536 |
| C13-Cl14 | 1.795 |
| C7-C2 | 1.532 |
| C13-C2 | 1.557 |
| O1-H15 | 0.961 |
| C3-H16 | 1.093 |
| C3-H17 | 1.093 |
| C4-H18 | 1.091 |
| C4-H19 | 1.089 |
| C5-H20 | 1.094 |
| C5-H21 | 1.090 |
| C6-H22 | 1.094 |
| C6-H23 | 1.091 |
| C7-H24 | 1.091 |
| C8-H25 | 1.090 |
| C9-H26 | 1.090 |
| C12-H27 | 1.087 |
| C12-H28 | 1.090 |
| C13-H29 | 1.086 |

| angle | value (degrees) |
| --- | --- |
| O1-C2-C3 | 109.3 |
| O1-C2-C7 | 104.2 |
| O1-C2-C13 | 104.9 |
| C3-C2-C7 | 114.3 |
| C3-C2-C13 | 118.1 |
| C7-C2-C13 | 104.6 |
| C2-C3-C4 | 115.5 |
| C3-C4-C5 | 111.2 |
| C4-C5-C6 | 110.4 |
| C5-C6-C7 | 110.6 |
| C6-C7-C8 | 114.5 |
| C6-C7-C2 | 111.9 |
| C8-C7-C2 | 102.0 |
| C7-C8-C9 | 114.7 |

O[C@]12CCCC[C@H]1[C@@H](C(F)F)C[C@@H]2Cl

| bond | length (Å) |
| --- | --- |
| O1-C2 | 1.420 |
| C2-C3 | 1.520 |
| C3-C4 | 1.525 |
| C4-C5 | 1.523 |
| C5-C6 | 1.524 |
| C6-C7 | 1.531 |
| C7-C8 | 1.542 |
| C8-C9 | 1.501 |
| C9-F10 | 1.362 |
| C9-F11 | 1.362 |
| C8-C12 | 1.546 |
| C12-C13 | 1.533 |
| C13-Cl14 | 1.789 |
| C7-C2 | 1.533 |
| C13-C2 | 1.535 |
| O1-H15 | 0.963 |
| C3-H16 | 1.092 |
| C3-H17 | 1.093 |
| C4-H18 | 1.090 |
| C4-H19 | 1.094 |
| C5-H20 | 1.094 |
| C5-H21 | 1.090 |
| C6-H22 | 1.090 |
| C6-H23 | 1.095 |
| C7-H24 | 1.091 |
| C8-H25 | 1.089 |
| C9-H26 | 1.090 |
| C12-H27 | 1.086 |
| C12-H28 | 1.090 |
| C13-H29 | 1.086 |

| angle | value (degrees) |
| --- | --- |
| O1-C2-C3 | 110.5 |
| O1-C2-C7 | 105.6 |
| O1-C2-C13 | 109.5 |
| C3-C2-C7 | 114.4 |
| C3-C2-C13 | 115.0 |
| C7-C2-C13 | 101.2 |
| C2-C3-C4 | 113.2 |
| C3-C4-C5 | 110.5 |
| C4-C5-C6 | 110.8 |
| C5-C6-C7 | 111.5 |
| C6-C7-C8 | 114.3 |
| C6-C7-C2 | 111.8 |
| C8-C7-C2 | 102.1 |
| C7-C8-C9 | 114.4 |

O[C@]12CNCCCC[C@]1(CNc1ccccn1)NCS2

| bond | length (Å) |
| --- | --- |
| O1-C2 | 1.408 |
| C2-C3 | 1.538 |
| C3-N4 | 1.457 |
| N4-C5 | 1.466 |
| C5-C6 | 1.525 |
| C6-C7 | 1.527 |
| C7-C8 | 1.529 |
| C8-C9 | 1.537 |
| C9-C10 | 1.529 |
| C10-N11 | 1.445 |
| N11-C12 | 1.371 |
| C12:C13 | 1.410 |
| C13:C14 | 1.376 |
| C14:C15 | 1.398 |
| C15:C16 | 1.381 |
| C16:N17 | 1.341 |
| C9-N18 | 1.476 |
| N18-C19 | 1.446 |
| C19-S20 | 1.838 |
| C9-C2 | 1.567 |
| N17:C12 | 1.334 |
| S20-C2 | 1.821 |
| O1-H21 | 0.973 |
| C3-H22 | 1.090 |
| C3-H23 | 1.093 |
| N4-H24 | 1.007 |
| C5-H25 | 1.097 |
| C5-H26 | 1.090 |
| C6-H27 | 1.093 |
| C6-H28 | 1.093 |
| C7-H29 | 1.093 |
| C7-H30 | 1.092 |
| C8-H31 | 1.090 |
| C8-H32 | 1.091 |
| C10-H33 | 1.095 |
| C10-H34 | 1.086 |
| N11-H35 | 1.008 |
| C13-H36 | 1.081 |
| C14-H37 | 1.081 |
| C15-H38 | 1.079 |
| C16-H39 | 1.083 |
| N18-H40 | 1.015 |
| C19-H41 | 1.086 |
| C19-H42 | 1.088 |

| angle | value (degrees) |
| --- | --- |
| O1-C2-C3 | 108.3 |
| O1-C2-C9 | 109.9 |
| O1-C2-S20 | 108.8 |
| C3-C2-C9 | 117.5 |
| C3-C2-S20 | 107.4 |
| C9-C2-S20 | 104.5 |
| C2-C3-N4 | 111.1 |
| C3-N4-C5 | 117.3 |
| N4-C5-C6 | 114.7 |
| C5-C6-C7 | 118.0 |
| C6-C7-C8 | 118.4 |
| C7-C8-C9 | 119.7 |
| C8-C9-C10 | 111.7 |
| C8-C9-N18 | 105.8 |

O[C@]12CNCCCC[C@@]1(CNc1ccccn1)NCS2

| bond | length (Å) |
| --- | --- |
| O1-C2 | 1.416 |
| C2-C3 | 1.520 |
| C3-N4 | 1.454 |
| N4-C5 | 1.453 |
| C5-C6 | 1.526 |
| C6-C7 | 1.532 |
| C7-C8 | 1.543 |
| C8-C9 | 1.545 |
| C9-C10 | 1.538 |
| C10-N11 | 1.457 |
| N11-C12 | 1.385 |
| C12:C13 | 1.403 |
| C13:C14 | 1.383 |
| C14:C15 | 1.392 |
| C15:C16 | 1.386 |
| C16:N17 | 1.335 |
| C9-N18 | 1.467 |
| N18-C19 | 1.438 |
| C19-S20 | 1.843 |
| C9-C2 | 1.574 |
| N17:C12 | 1.336 |
| S20-C2 | 1.833 |
| O1-H21 | 0.962 |
| C3-H22 | 1.086 |
| C3-H23 | 1.093 |
| N4-H24 | 1.008 |
| C5-H25 | 1.091 |
| C5-H26 | 1.099 |
| C6-H27 | 1.092 |
| C6-H28 | 1.091 |
| C7-H29 | 1.091 |
| C7-H30 | 1.091 |
| C8-H31 | 1.094 |
| C8-H32 | 1.092 |
| C10-H33 | 1.086 |
| C10-H34 | 1.091 |
| N11-H35 | 1.007 |
| C13-H36 | 1.079 |
| C14-H37 | 1.081 |
| C15-H38 | 1.079 |
| C16-H39 | 1.083 |
| N18-H40 | 1.016 |
| C19-H41 | 1.086 |
| C19-H42 | 1.087 |

| angle | value (degrees) |
| --- | --- |
| O1-C2-C3 | 104.5 |
| O1-C2-C9 | 111.9 |
| O1-C2-S20 | 110.9 |
| C3-C2-C9 | 115.0 |
| C3-C2-S20 | 109.2 |
| C9-C2-S20 | 105.3 |
| C2-C3-N4 | 110.3 |
| C3-N4-C5 | 114.7 |
| N4-C5-C6 | 111.2 |
| C5-C6-C7 | 114.8 |
| C6-C7-C8 | 117.5 |
| C7-C8-C9 | 121.1 |
| C8-C9-C10 | 109.8 |
| C8-C9-N18 | 106.9 |

O[C@H]1[C@H](C(F)F)OCSC1(O)O

| bond | length (Å) |
| --- | --- |
| O1-C2 | 1.421 |
| C2-C3 | 1.528 |
| C3-C4 | 1.515 |
| C4-F5 | 1.356 |
| C4-F6 | 1.353 |
| C3-O7 | 1.405 |
| O7-C8 | 1.403 |
| C8-S9 | 1.811 |
| S9-C10 | 1.811 |
| C10-O11 | 1.400 |
| C10-O12 | 1.395 |
| C10-C2 | 1.528 |
| O1-H13 | 0.962 |
| C2-H14 | 1.090 |
| C3-H15 | 1.097 |
| C4-H16 | 1.087 |
| C8-H17 | 1.091 |
| C8-H18 | 1.085 |
| O11-H19 | 0.962 |
| O12-H20 | 0.967 |

| angle | value (degrees) |
| --- | --- |
| O1-C2-C3 | 105.8 |
| O1-C2-C10 | 108.4 |
| C3-C2-C10 | 111.9 |
| C2-C3-C4 | 110.3 |
| C2-C3-O7 | 112.8 |
| C4-C3-O7 | 107.5 |
| C3-C4-F5 | 110.4 |
| C3-C4-F6 | 109.7 |
| F5-C4-F6 | 107.6 |
| C3-O7-C8 | 112.5 |
| O7-C8-S9 | 112.0 |
| C8-S9-C10 | 94.8 |
| S9-C10-O11 | 109.4 |
| S9-C10-O12 | 109.0 |

O[C@H]1[C@@H](C(F)F)OCSC1(O)O

| bond | length (Å) |
| --- | --- |
| O1-C2 | 1.406 |
| C2-C3 | 1.526 |
| C3-C4 | 1.516 |
| C4-F5 | 1.349 |
| C4-F6 | 1.357 |
| C3-O7 | 1.414 |
| O7-C8 | 1.409 |
| C8-S9 | 1.810 |
| S9-C10 | 1.845 |
| C10-O11 | 1.382 |
| C10-O12 | 1.388 |
| C10-C2 | 1.534 |
| O1-H13 | 0.964 |
| C2-H14 | 1.090 |
| C3-H15 | 1.096 |
| C4-H16 | 1.089 |
| C8-H17 | 1.085 |
| C8-H18 | 1.092 |
| O11-H19 | 0.962 |
| O12-H20 | 0.966 |

| angle | value (degrees) |
| --- | --- |
| O1-C2-C3 | 114.0 |
| O1-C2-C10 | 108.8 |
| C3-C2-C10 | 110.9 |
| C2-C3-C4 | 114.4 |
| C2-C3-O7 | 112.0 |
| C4-C3-O7 | 106.0 |
| C3-C4-F5 | 112.0 |
| C3-C4-F6 | 108.7 |
| F5-C4-F6 | 107.8 |
| C3-O7-C8 | 111.4 |
| O7-C8-S9 | 112.4 |
| C8-S9-C10 | 95.9 |
| S9-C10-O11 | 112.3 |
| S9-C10-O12 | 106.9 |